## Reaction enthalpies from bond strengths (computed, gas phase, 298.15 K, bond dissociation enthalpies in kJ/mol, machine-learned potential, ±2 kJ/mol)

CC(C)(C)c1cc(CO)[nH]n1 + ClCl -> CC(C)(C)c1n[nH]c(CO)c1Cl + Cl
Broken: C-H in CC(C)(C)c1cc(CO)[nH]n1 501.6, Cl-Cl in ClCl 242.0
Formed: C-Cl in CC(C)(C)c1n[nH]c(CO)c1Cl 424.6, H-Cl in Cl 431.1
ΔH = 743.6 - 855.7 = -112.1 kJ/mol

CC(C)(C)c1cc(F)[nH]n1 + ClCl -> CC(C)(CCl)c1cc(F)[nH]n1 + Cl
Broken: C-H in CC(C)(C)c1cc(F)[nH]n1 428.9, Cl-Cl in ClCl 242.0
Formed: C-Cl in CC(C)(CCl)c1cc(F)[nH]n1 359.8, H-Cl in Cl 431.1
ΔH = 670.9 - 790.9 = -120.0 kJ/mol

CC(C)(C)c1cc(O)[nH]n1 + Cl -> CC(C)(CCl)c1cc(O)[nH]n1 + [H][H]
Broken: C-H in CC(C)(C)c1cc(O)[nH]n1 428.3, Cl-H in Cl 431.1
Formed: C-Cl in CC(C)(CCl)c1cc(O)[nH]n1 361.1, H-H in [H][H] 435.4
ΔH = 859.4 - 796.5 = 62.9 kJ/mol